## Electron affinities of radicals, calculated (isolated molecules, 298.15 K, ±0.5 kcal/mol)

radical: anion | electron affinity (kcal/mol)
- [NH]CC1CCC1CN: [NH-]CC1CCC1CN | 26.8